## Reaction enthalpies from bond strengths (computed, isolated molecules, 298.15 K, bond dissociation enthalpies in kJ/mol, ±2 kJ/mol)

C#CCNS(=O)(=O)COC(C)=O + ClCl -> CC(=O)OCl + C#CCNS(=O)(=O)CCl
Broken: O-C in C#CCNS(=O)(=O)COC(C)=O 367.0, Cl-Cl in ClCl 242.0
Formed: O-Cl in CC(=O)OCl 196.7, C-Cl in C#CCNS(=O)(=O)CCl 345.1
ΔH = 609.0 - 541.8 = 67.2 kJ/mol